Tautomers (calculated, isolated molecules, 298.15 K, ±1.9 kJ/mol)

tautomer A: tautomer B | ΔH (A to B) (kJ/mol) | ΔG (A to B) (kJ/mol)
- C#CCNC(=O)C(N)C#N: C#CCNC(O)C(=N)C#N | 93 | 94
- C#CCNC(=O)C(N)C#N: C#CCN=C(O)C(N)C#N | 59 | 61
- C#CCNC(=O)C(N)C#N: C#CCNC(O)=C(N)C#N | 45 | 47